# Calculated deprotonation enthalpies of CC(C)(S)CCO (isolated molecules, 298.15 K, from a machine-learned potential, ±0.4 kcal/mol)

ion formed: atom, deprotonation enthalpy (kcal/mol)
CC(C)([S-])CCO: S, 341.9
CC(C)(S)CC[O-]: O, 369.6